**Bond dissociation enthalpies of C=Cc1cc(C#N)cc(CC)n1, calculated (isolated molecules, 298.15 K, from a machine-learned potential, ±2 kJ/mol)**

bond	radicals formed	bond dissociation enthalpy (kJ/mol)
C-C	vinyl radical ([CH]=C) + CCc1cc(C#N)c[c]n1	472.9
C-C	C=Cc1c[c]cc(CC)n1 + [C]#N	549.9
C-C	C=Cc1cc(C#N)c[c]n1 + ethyl radical ([CH2]C)	417.2
C-C	[CH2]c1cc(C#N)cc(C=C)n1 + methyl radical ([CH3])	332.7
C-H	[CH]=Cc1cc(C#N)cc(CC)n1 + hydrogen atom ([H])	466.7
C-H	C=[C]c1cc(C#N)cc(CC)n1 + hydrogen atom ([H])	444.9
C-H	C=Cc1[c]c(C#N)cc(CC)n1 + hydrogen atom ([H])	480.5
C-H	C=Cc1cc(C#N)[c]c(CC)n1 + hydrogen atom ([H])	481.0
C-H	C=Cc1cc(C#N)cc([CH]C)n1 + hydrogen atom ([H])	366.9
C-H	[CH2]Cc1cc(C#N)cc(C=C)n1 + hydrogen atom ([H])	426.8